**Electron affinities of radicals, calculated (gas phase, 298.15 K, ±0.5 kcal/mol)**

radical                      anion                         electron affinity (kcal/mol)
CC(Br)=N[O]                  CC(Br)=N[O-]                  43.7
[CH2]S(=O)(=O)c1c[nH]c(C)n1  [CH2-]S(=O)(=O)c1c[nH]c(C)n1  47.9
N#CCc1ccc([CH]C(=O)O)s1      N#CCc1ccc([CH-]C(=O)O)s1      51.9
N#C[CH]c1ccc(CC(=O)O)s1      N#C[CH-]c1ccc(CC(=O)O)s1      52.3
[CH2]C(=O)C=CC=Nc1ccc(C)cc1  [CH2-]C(=O)C=CC=Nc1ccc(C)cc1  55.9
Cn1nnc([S])n1                Cn1nnc([S-])n1                63.1
O=CC1=C[N]c2cc(C3CC3)ccc21   O=Cc1c[n-]c2cc(C3CC3)ccc12    71.6
CC1=NC(S(C)(=O)=O)=C[N]1     Cc1nc(S(C)(=O)=O)c[n-]1       79.0
N#CCc1ccc(CC([O])=O)s1       N#CCc1ccc(CC(=O)[O-])s1       91.9